## Reaction thermochemistry (computed, isolated molecules, 298.15 K, ±0.7 kcal/mol)

reaction: reaction enthalpy (kcal/mol); ΔG (kcal/mol); log10 K
CC(C)C1CCC(C(C)(C)C)C1 + methane, C ⇌ CC1CCC(C(C)(C)C)C1 + propane, CCC: 4.2; 2.1; -1.5
CC(C)C1CCC(C(C)C)C1 + chlorine, ClCl ⇌ CC(C)C1CCC(C(C)C)C1Cl + hydrogen chloride, Cl: -32.8; -32.5; 23.8
CC(C)C1CCC(C(F)(F)F)C1 + methane, C ⇌ CC1CCC(C(C)C)C1 + fluoroform, FC(F)F: 10.9; 8.7; -6.4
CC(C)C1CCC(C=O)C1 + hydrogen cyanide, C#N ⇌ CC(C)C1CCC(C(O)C#N)C1: -13.8; -2.6; 1.9
CC(C)C1CCC(CN)C1 + methane, C ⇌ CC1CCC(C(C)C)C1 + methylamine, CN: 4.6; 2.2; -1.6
CC(C)C1CCC(CO)C1 + methane, C ⇌ ethane, CC + CCC1CCC(CO)C1: 4.3; 2.6; -1.9
CC(C)C1CCC(Cl)C1 + chlorine, ClCl ⇌ CC(C)C1CC(Cl)CC1Cl + hydrogen chloride, Cl: -30.9; -30.2; 22.1
CC(C)C1CCC(N)C1 + chlorine, ClCl ⇌ CC(CCl)C1CCC(N)C1 + hydrogen chloride, Cl: -29.1; -28.6; 21.0